## Geometry and vibrations (computed, isolated molecules, Å, at the energy minimum)

### CC[C@@H](C)[C@@]1(S(C)(=O)=O)C[C@@]1(NC)OC, C10H21NO3S

36
CC[C@@H](C)[C@@]1(S(C)(=O)=O)C[C@@]1(NC)OC
C 3.0969 -1.5068 -0.1491
C 1.6314 -1.1803 0.1041
C 1.1631 0.0614 -0.6655
C 1.0403 -0.1947 -2.1638
C -0.1091 0.6542 -0.0465
S 0.2563 1.8456 1.2124
C 0.9676 3.1910 0.3072
O -0.9700 2.3493 1.7750
O 1.2645 1.3190 2.0866
C -1.3686 1.0113 -0.8410
C -1.4131 -0.1429 0.0945
N -2.2686 -0.1392 1.2241
C -1.7213 -0.8827 2.3571
O -1.2948 -1.4025 -0.4824
C -2.5282 -1.8697 -1.0137
H 3.7338 -0.6681 0.1361
H 3.4058 -2.3708 0.4372
H 3.2914 -1.7364 -1.1964
H 1.4890 -1.0005 1.1698
H 0.9970 -2.0227 -0.1693
H 1.9502 0.8121 -0.5387
H 0.2690 -0.9346 -2.3693
H 1.9850 -0.5699 -2.5534
H 0.8024 0.7203 -2.7066
H 1.8969 2.8845 -0.1614
H 1.1574 3.9598 1.0527
H 0.2485 3.5452 -0.4260
H -1.3523 0.7855 -1.8970
H -1.8864 1.9164 -0.5523
H -2.4586 0.8135 1.4995
H -2.4468 -0.8712 3.1665
H -0.7759 -0.4694 2.7235
H -1.5545 -1.9153 2.0583
H -2.3101 -2.8185 -1.4945
H -3.2661 -2.0062 -0.2257
H -2.9221 -1.1667 -1.7522

Frequencies (harmonic, cm-1): 53, 58, 86, 87, 98, 120, 136, 149, 175, 181, 183, 199, 238, 249, 260, 263, 283, 300, 316, 324, 357, 384, 427, 449, 471, 483, 546, 550, 604, 709, 737, 781, 813, 819, 835, 900, 913, 938, 969, 973, 984, 1003, 1014, 1050, 1067, 1083, 1096, 1124, 1146, 1164, 1170, 1184, 1185, 1195, 1221, 1227, 1288, 1313, 1340, 1345, 1354, 1360, 1370, 1397, 1413, 1416, 1458, 1461, 1464, 1470, 1474, 1491, 1497, 1502, 1503, 1512, 1512, 1515, 1520, 1524, 1545, 3008, 3016, 3021, 3034, 3043, 3063, 3066, 3096, 3100, 3105, 3114, 3115, 3121, 3134, 3135, 3139, 3151, 3167, 3183, 3235, 3570
Zero-point energy: 195.8 kcal/mol
Entropy at 298.15 K (vibrations below 60 cm^-1 counted as 60): 563.4 J/(mol K)
Rotational constants (GHz): 0.608, 0.553, 0.405

### CC[C@@H](C)[C@@]1(S(C)(=O)=O)C[C@]1(NC)OC, C10H21NO3S

36
CC[C@@H](C)[C@@]1(S(C)(=O)=O)C[C@]1(NC)OC
C -3.5232 0.0431 -1.6821
C -2.1807 -0.6319 -1.4310
C -1.4403 -0.0316 -0.2324
C -2.1453 -0.3209 1.0906
C 0.0396 -0.4017 -0.2131
S 0.4725 -2.0937 0.1697
C 0.6396 -2.1517 1.9267
O 1.7607 -2.3820 -0.3966
O -0.6420 -2.9274 -0.1821
C 0.9338 0.2236 -1.2735
C 1.0880 0.6470 0.1462
N 0.5903 1.9294 0.5060
C 1.5410 3.0077 0.2577
O 2.2052 0.2270 0.8796
C 3.4446 0.2027 0.1802
H -4.2176 -0.1182 -0.8585
H -3.4028 1.1201 -1.8111
H -3.9904 -0.3510 -2.5834
H -1.5536 -0.5186 -2.3186
H -2.3156 -1.7015 -1.2818
H -1.4309 1.0522 -0.3655
H -1.5955 0.1026 1.9328
H -3.1388 0.1234 1.0952
H -2.2588 -1.3937 1.2473
H 0.9003 -3.1848 2.1478
H 1.4312 -1.4722 2.2235
H -0.3111 -1.8970 2.3840
H 1.6922 -0.4122 -1.7038
H 0.4402 0.9150 -1.9416
H 0.3331 1.9179 1.4852
H 1.0857 3.9522 0.5458
H 1.7575 3.0483 -0.8093
H 2.4835 2.8934 0.8002
H 3.5654 1.0906 -0.4409
H 3.5206 -0.6940 -0.4330
H 4.2215 0.1880 0.9398

Frequencies (harmonic, cm-1): 59, 72, 85, 105, 121, 128, 151, 164, 184, 196, 200, 233, 238, 251, 258, 269, 283, 302, 304, 317, 342, 363, 411, 443, 474, 497, 524, 535, 625, 723, 730, 780, 784, 785, 849, 905, 925, 964, 977, 981, 986, 999, 1028, 1048, 1060, 1078, 1090, 1129, 1162, 1164, 1170, 1183, 1194, 1198, 1215, 1233, 1278, 1301, 1330, 1344, 1357, 1368, 1391, 1396, 1411, 1416, 1455, 1457, 1470, 1477, 1478, 1495, 1498, 1498, 1502, 1503, 1515, 1518, 1522, 1527, 1538, 3012, 3031, 3034, 3036, 3039, 3052, 3067, 3089, 3097, 3105, 3115, 3115, 3121, 3126, 3129, 3142, 3146, 3170, 3196, 3249, 3518
Zero-point energy: 196.0 kcal/mol
Entropy at 298.15 K (vibrations below 60 cm^-1 counted as 60): 555.2 J/(mol K)
Rotational constants (GHz): 0.667, 0.511, 0.360

### CP(C)N(C(=O)O)C(=O)O, C4H8NO4P

18
CP(C)N(C(=O)O)C(=O)O
C 0.7456 1.3543 1.4648
P 0.5305 0.9163 -0.2844
C -1.0477 1.7056 -0.7138
N 0.1451 -0.7984 -0.2443
C -0.9302 -1.2869 0.5720
O -1.5733 -0.5168 1.2320
O -1.1510 -2.5811 0.5472
C 0.9093 -1.6700 -1.0361
O 0.7232 -2.8686 -1.0834
O 1.8737 -1.1201 -1.7560
H -0.1576 1.1863 2.0431
H 1.5708 0.7783 1.8803
H 1.0221 2.4087 1.4961
H -1.3610 1.3703 -1.7010
H -0.8607 2.7787 -0.7670
H -1.8225 1.4974 0.0175
H -0.4997 -2.9996 -0.0701
H 1.8834 -0.1547 -1.5969

Frequencies (harmonic, cm-1): 75, 80, 118, 140, 177, 212, 214, 231, 309, 323, 341, 454, 478, 479, 688, 708, 709, 744, 777, 785, 798, 846, 887, 902, 911, 980, 1036, 1097, 1247, 1277, 1319, 1332, 1427, 1453, 1464, 1475, 1487, 1517, 1763, 1848, 3044, 3045, 3128, 3129, 3167, 3167, 3250, 3474
Zero-point energy: 83.6 kcal/mol
Entropy at 298.15 K (vibrations below 60 cm^-1 counted as 60): 427.9 J/(mol K)
Rotational constants (GHz): 1.518, 1.069, 0.753

### CN(C)C[C@@H](O)CS, C5H13NOS

21
CN(C)C[C@@H](O)CS
C 0.2390 2.1604 0.1258
N 0.1740 0.8896 0.8302
C -0.4554 1.0683 2.1281
C -0.5245 -0.1233 0.0490
C 0.3736 -0.6384 -1.0667
O 1.6488 -0.9469 -0.5424
C -0.1771 -1.8717 -1.7620
S -0.4104 -3.3123 -0.6876
H 0.7664 2.0446 -0.8188
H 0.7833 2.8826 0.7313
H -0.7627 2.5645 -0.0816
H 0.1075 1.7977 2.7082
H -0.4582 0.1228 2.6663
H -1.4925 1.4232 2.0409
H -1.4685 0.2590 -0.3699
H -0.7583 -0.9583 0.7089
H 0.4742 0.1325 -1.8418
H 1.7571 -0.3433 0.2067
H -1.1584 -1.6523 -2.1832
H 0.4859 -2.1434 -2.5804
H 0.8563 -3.3552 -0.2609

Frequencies (harmonic, cm-1): 55, 88, 118, 167, 211, 249, 261, 264, 323, 382, 406, 441, 530, 582, 596, 705, 777, 870, 900, 965, 1019, 1063, 1069, 1089, 1125, 1132, 1185, 1203, 1249, 1291, 1310, 1311, 1340, 1375, 1387, 1445, 1464, 1468, 1471, 1496, 1496, 1509, 1511, 1520, 2713, 2949, 2956, 2961, 2979, 3068, 3082, 3088, 3097, 3123, 3130, 3133, 3688
Zero-point energy: 114.9 kcal/mol
Entropy at 298.15 K (vibrations below 60 cm^-1 counted as 60): 410.9 J/(mol K)
Rotational constants (GHz): 3.171, 0.853, 0.776

### FC(F)[C@@H]1CCCCN1, C6H11F2N

20
FC(F)[C@@H]1CCCCN1
F -2.0129 0.8588 2.3821
C -1.5445 -0.2857 1.8199
F -2.5634 -0.8080 1.0775
C -0.3557 0.0058 0.9388
C -0.6648 1.0050 -0.1727
C 0.5774 1.2061 -1.0368
C 1.1098 -0.1299 -1.5453
C 1.3372 -1.0902 -0.3824
N 0.1533 -1.2725 0.4561
H -1.3138 -0.9964 2.6107
H 0.4112 0.4300 1.5954
H -1.4831 0.6120 -0.7808
H -0.9982 1.9507 0.2548
H 0.3536 1.8733 -1.8691
H 1.3524 1.6949 -0.4387
H 0.3862 -0.5736 -2.2354
H 2.0387 0.0127 -2.1001
H 1.6547 -2.0696 -0.7380
H 2.1348 -0.7056 0.2590
H -0.5730 -1.7179 -0.0949

Frequencies (harmonic, cm-1): 82, 118, 192, 244, 261, 336, 386, 448, 480, 531, 566, 725, 794, 823, 864, 881, 921, 952, 975, 1021, 1076, 1086, 1117, 1148, 1161, 1186, 1195, 1248, 1290, 1302, 1340, 1352, 1371, 1383, 1391, 1395, 1418, 1425, 1482, 1492, 1497, 1504, 1511, 3020, 3023, 3026, 3030, 3043, 3077, 3085, 3096, 3099, 3118, 3494
Zero-point energy: 108.8 kcal/mol
Entropy at 298.15 K (vibrations below 60 cm^-1 counted as 60): 373.4 J/(mol K)
Rotational constants (GHz): 3.083, 1.067, 0.935

### C#C[SiH2]OCF, C3H5FOSi

11
C#C[SiH2]OCF
C 1.9167 1.5165 0.7760
C 0.8758 0.9106 0.9162
Si -0.6880 -0.0104 1.0945
O -0.7610 -1.1744 -0.0659
C -0.4213 -0.9733 -1.3846
F -1.2623 -0.0390 -1.9526
H 2.8270 2.0536 0.6590
H -0.7189 -0.7252 2.3730
H -1.8058 0.9346 0.9885
H -0.5555 -1.9077 -1.9216
H 0.5933 -0.5854 -1.4825

Frequencies (harmonic, cm-1): 42, 92, 119, 215, 222, 402, 532, 632, 680, 695, 713, 756, 780, 908, 986, 1046, 1178, 1217, 1302, 1460, 1550, 2092, 2296, 2310, 3059, 3142, 3444
Zero-point energy: 45.6 kcal/mol
Entropy at 298.15 K (vibrations below 60 cm^-1 counted as 60): 361.4 J/(mol K)
Rotational constants (GHz): 4.435, 1.903, 1.541